Computed bond strengths (gas phase, 298.15 K, some bonds left out, from a machine-learned potential, ±0.02 eV)

**C#CCC=NCBr**

bond: radicals formed | bond dissociation enthalpy (eV)
C-C: [C]#C + [CH2]C=NCBr | 4.866
C-C: C#C[CH2] + [CH]=NCBr | 3.457
C-N: C#CCC=[N] + [CH2]Br | 3.223
C-Br: C#CCC=N[CH2] + [Br] | 2.512
C-H: [C]#CCC=NCBr + [H] | 5.794
C-H: C#C[CH]C=NCBr + [H] | 3.488
C-H: C#CC[C]=NCBr + [H] | 4.316
C-H: C#CCC=N[CH]Br + [H] | 3.771

**C#CCOCC(=O)O**

C-C: [C]#C + [CH2]OCC(=O)O | 5.243
C-O: C#C[CH2] + [O]CC(=O)O | 3.189
C-O: C#CC[O] + [CH2]C(=O)O | 3.504
C-C: C#CCO[CH2] + O=[C]O | 3.821
C-O: C#CCOC[C]=O + [OH] | 4.705
C-H: [C]#CCOCC(=O)O + [H] | 5.769
C-H: C#C[CH]OCC(=O)O + [H] | 3.704
C-H: C#CCO[CH]C(=O)O + [H] | 3.871